Computed conformers of O=C(N[C@H]1CCOc2conc21)[C@H]1CC[C@@H]([N+](=O)[O-])CNC1 (isolated molecules, atoms numbered as in the SMILES, hydrogens last, ±0.1 kcal/mol)

| conformer | shape | energy above the lowest (kcal/mol) |
| --- | --- | --- |
| 1 | O1-C2-N3-C4 -4°; C2-N3-C4-C5 73°; O1-C2-C13-C14 -86°; C15-C16-N17-O18 -63° | 0.00 |
| 2 | O1-C2-N3-C4 -6°; C2-N3-C4-C5 77°; O1-C2-C13-C14 153°; C15-C16-N17-O18 0° | 0.95 |
| 3 | O1-C2-N3-C4 -9°; C2-N3-C4-C5 79°; O1-C2-C13-C14 -31°; C15-C16-N17-O18 180° | 1.15 |
| 4 | O1-C2-N3-C4 -9°; C2-N3-C4-C5 77°; O1-C2-C13-C14 79°; C15-C16-N17-O18 -114°; hydrogen bond N3-H···N21 1.97 Å | 1.35 |
| 5 | O1-C2-N3-C4 -9°; C2-N3-C4-C5 77°; O1-C2-C13-C14 -37°; C15-C16-N17-O18 46° | 1.58 |